# Computed reaction enthalpies from bond strengths (isolated molecules, 298.15 K, bond dissociation enthalpies in kJ/mol, machine-learned potential, ±1.8 kJ/mol)

OCOCBr + hydrogen fluoride (F) → OCF + OCBr
Broken: C-O in OCOCBr 373.6, F-H in hydrogen fluoride (F) 570.3
Formed: C-F in OCF 487.8, O-H in OCBr 439.5
ΔH = 943.9 - 927.3 = 16.6 kJ/mol